# Computed bond dissociation enthalpy by substituent (isolated molecules, 298.15 K, from a machine-learned potential, ±0.02 eV)

substituent: molecule | product | bond dissociation enthalpy (eV)
- acetoxy: CSCC(O)COC(C)=O | CSC[C](O)COC(C)=O + [H] | 3.888
- methylthio: CSCC(O)CSC | CSC[C](O)CSC + [H] | 3.937
- methylsulfonyl: CSCC(O)CS(C)(=O)=O | CSC[C](O)CS(C)(=O)=O + [H] | 3.940
- bromo: CSCC(O)CBr | CSC[C](O)CBr + [H] | 3.945
- acetamido: CSCC(O)CNC(C)=O | CSC[C](O)CNC(C)=O + [H] | 3.948
- nitro: CSCC(O)C[N+](=O)[O-] | CSC[C](O)C[N+](=O)[O-] + [H] | 3.975
- acetyl: CSCC(O)CC(C)=O | CSC[C](O)CC(C)=O + [H] | 3.979
- tert-butyl: CSCC(O)CC(C)(C)C | CSC[C](O)CC(C)(C)C + [H] | 3.979
- mercapto: CSCC(O)CS | CSC[C](O)CS + [H] | 3.997
- benzyl: CSCC(O)CCc1ccccc1 | CSC[C](O)CCc1ccccc1 + [H] | 4.001
- hydroxymethyl: CSCC(O)CCO | CSC[C](O)CCO + [H] | 4.013
- carbamoyl: CSCC(O)CC(N)=O | CSC[C](O)CC(N)=O + [H] | 4.015
- H: CSCC(C)O | CSC[C](C)O + [H] | 4.020
- ethyl: CCCC(O)CSC | CCC[C](O)CSC + [H] | 4.020
- phenyl: CSCC(O)Cc1ccccc1 | CSC[C](O)Cc1ccccc1 + [H] | 4.021
- vinyl: C=CCC(O)CSC | C=CC[C](O)CSC + [H] | 4.027
- methyl: CCC(O)CSC | CC[C](O)CSC + [H] | 4.030
- cyclopropyl: CSCC(O)CC1CC1 | CSC[C](O)CC1CC1 + [H] | 4.031
- cyano: CSCC(O)CC#N | CSC[C](O)CC#N + [H] | 4.064
- methoxy: COCC(O)CSC | COC[C](O)CSC + [H] | 4.068

- cyano: CCCC(=O)CC#N | CC[CH]C(=O)CC#N + [H] | 3.944
- trifluoromethyl: CCCC(=O)CC(F)(F)F | CC[CH]C(=O)CC(F)(F)F + [H] | 3.947
- fluoro: CCCC(=O)CF | CC[CH]C(=O)CF + [H] | 3.952
- nitro: CCCC(=O)C[N+](=O)[O-] | CC[CH]C(=O)C[N+](=O)[O-] + [H] | 3.952
- chloro: CCCC(=O)CCl | CC[CH]C(=O)CCl + [H] | 3.952
- methylsulfonyl: CCCC(=O)CS(C)(=O)=O | CC[CH]C(=O)CS(C)(=O)=O + [H] | 3.958
- dimethylamino: CCCC(=O)CN(C)C | CC[CH]C(=O)CN(C)C + [H] | 3.959
- ethynyl: C#CCC(=O)CCC | C#CCC(=O)[CH]CC + [H] | 3.962
- bromo: CCCC(=O)CBr | CC[CH]C(=O)CBr + [H] | 3.963
- methoxycarbonyl: CCCC(=O)CC(=O)OC | CC[CH]C(=O)CC(=O)OC + [H] | 3.976
- methylthio: CCCC(=O)CSC | CC[CH]C(=O)CSC + [H] | 3.981
- hydroxymethyl: CCCC(=O)CCO | CC[CH]C(=O)CCO + [H] | 3.982
- mercapto: CCCC(=O)CS | CC[CH]C(=O)CS + [H] | 3.982
- 4-cyanophenyl: CCCC(=O)Cc1ccc(C#N)cc1 | CC[CH]C(=O)Cc1ccc(C#N)cc1 + [H] | 3.984
- vinyl: C=CCC(=O)CCC | C=CCC(=O)[CH]CC + [H] | 3.986
- cyclopropyl: CCCC(=O)CC1CC1 | CC[CH]C(=O)CC1CC1 + [H] | 3.990
- aminomethyl: CCCC(=O)CCN | CC[CH]C(=O)CCN + [H] | 3.992
- methyl: CCCC(=O)CC | CC[CH]C(=O)CC + [H] | 3.994
- acetoxy: CCCC(=O)COC(C)=O | CC[CH]C(=O)COC(C)=O + [H] | 3.997
- trimethylsilyl: CCCC(=O)C[Si](C)(C)C | CC[CH]C(=O)C[Si](C)(C)C + [H] | 4.002

- aminomethyl: CC(C)(C)C(CO)CCN | CC(C)(C)C(C[O])CCN + [H] | 4.479
- isopropyl: CC(C)CC(CO)C(C)(C)C | CC(C)CC(C[O])C(C)(C)C + [H] | 4.491
- trifluoromethyl: CC(C)(C)C(CO)CC(F)(F)F | CC(C)(C)C(C[O])CC(F)(F)F + [H] | 4.499
- chloromethyl: CC(C)(C)C(CO)CCCl | CC(C)(C)C(C[O])CCCl + [H] | 4.499
- 4-fluorophenyl: CC(C)(C)C(CO)Cc1ccc(F)cc1 | CC(C)(C)C(C[O])Cc1ccc(F)cc1 + [H] | 4.501
- H: CC(CO)C(C)(C)C | CC(C[O])C(C)(C)C + [H] | 4.524
- hydroxy: CC(C)(C)C(CO)CO | CC(C)(C)C(C[O])CO + [H] | 4.544